# Calculated isomers of C8H18N2O (isolated molecules, 298.15 K, ±2 kJ/mol)

isomer: ΔH relative to the lowest isomer listed (kJ/mol)
CN(C)[C@]1(CO)CCCCN1: 141.7
CC(=O)CC[C@H](CN)N(C)C: 138.8
CCC1(N(O)CN)CCCC1: 230.6
C[C@H](N)C(=O)NCC(C)(C)C: 0.0